Distorted molecules: calculated positions (Å) and forces (eV/Å, ±0.009); atoms in the order of the SMILES, hydrogens last

**CC(=O)CC(=O)[SiH3]**

Energy above the relaxed shape: 5.387 eV

atom x y z Fx Fy Fz
C1 -1.048 -1.746 -1.251 5.956 -6.589 4.062
C2 -0.301 -0.672 -0.690 -6.313 5.540 -3.367
O3 -0.866 0.430 -1.115 2.891 -1.979 1.088
C4 0.526 -0.602 0.441 -2.641 -7.097 2.136
C5 0.312 0.573 1.131 1.257 1.934 9.415
O6 0.173 0.450 2.535 0.282 1.058 -7.376
Si7 0.803 2.155 0.282 -7.495 2.268 6.480
H8 -1.362 -1.604 -2.148 -2.475 1.175 -5.248
H9 -1.619 -2.339 -0.586 -1.392 0.312 0.880
H10 -0.249 -2.691 -1.339 -1.295 1.906 -0.321
H11 0.083 -1.628 1.125 1.651 2.813 -1.557
H12 1.465 -0.835 0.120 3.080 -0.469 -0.152
H13 -0.760 2.855 0.221 2.280 -0.872 -0.203
H14 1.333 3.046 1.275 0.890 0.197 0.485
H15 1.352 2.231 -0.832 3.321 -0.199 -6.320

**O=[N+]([O-])/C=C/[C@@H]1CO1**

Energy above the relaxed shape: 0.428 eV

atom x y z Fx Fy Fz
O1 2.774 -1.233 0.303 0.970 0.392 0.999
N2 1.878 -1.614 -0.384 -2.146 -0.871 -2.453
O3 1.875 -2.647 -1.085 0.077 0.904 0.902
C4 0.626 -0.767 -0.550 2.249 -4.099 -1.221
C5 0.567 0.318 0.078 0.804 4.639 3.731
C6 -0.598 1.191 0.048 -1.467 0.466 -0.236
C7 -1.893 0.779 0.676 0.055 2.156 -0.254
O8 -1.713 0.706 -0.728 0.183 0.258 -0.015
H9 -0.092 -1.151 -1.210 -0.603 -0.664 -0.704
H10 1.389 0.663 0.771 -0.804 -0.634 -0.986
H11 -0.421 2.266 -0.060 -0.015 -0.390 0.042
H12 -1.890 -0.157 1.155 -0.233 -0.997 0.674
H13 -2.601 1.584 1.043 0.930 -1.160 -0.478

**C=C[C@@H](OC=N)P(C)C**

Energy above the relaxed shape: 7.322 eV

atom x y z Fx Fy Fz
C1 1.916 -1.648 -0.931 4.077 -0.791 -8.203
C2 1.076 -1.422 -0.078 -5.062 -0.575 12.852
C3 -0.076 -0.501 0.196 0.846 1.363 -1.480
O4 -1.300 -1.042 0.595 -1.100 -2.235 -2.747
C5 -2.046 -1.767 -0.740 1.406 1.874 6.768
N6 -1.602 -1.464 -1.862 -3.426 -2.918 -0.721
P7 0.323 0.843 1.413 -2.613 -1.256 2.777
C8 -1.149 1.941 1.015 2.971 0.452 -0.123
C9 1.683 1.740 0.842 -5.211 -12.707 -12.576
H10 2.721 -2.485 -0.894 -1.433 2.107 -0.347
H11 1.506 -1.001 -1.857 2.082 -1.830 0.875
H12 1.228 -1.874 1.118 -0.086 0.327 -3.202
H13 -0.213 0.076 -0.684 -0.445 0.693 -1.457
H14 -2.821 -2.340 -0.043 1.366 0.941 -2.483
H15 -2.394 -2.122 -2.299 2.029 1.592 -0.630
H16 -1.087 2.249 -0.005 -0.290 -0.233 -1.097
H17 -1.081 2.883 1.535 -0.179 0.006 0.779
H18 -1.959 1.347 1.256 -1.907 -0.697 0.353
H19 1.677 2.503 1.180 1.073 16.822 7.885
H20 1.363 1.953 -0.403 0.786 -0.086 2.873
H21 2.429 1.163 0.635 5.112 -2.847 -0.096

**COC(=O)/C(C)=C\CC(=O)O**

Energy above the relaxed shape: 0.418 eV

atom x y z Fx Fy Fz
C1 2.983 -0.861 0.909 0.007 0.029 -0.039
O2 2.103 -0.445 -0.146 0.065 -0.005 -0.055
C3 0.852 -0.191 0.233 -0.013 -0.036 0.217
O4 0.488 -0.311 1.388 -0.017 0.005 -0.143
C5 0.007 0.259 -0.900 -0.025 -0.011 -0.042
C6 0.705 0.895 -2.067 0.004 -0.002 0.013
C7 -1.323 0.078 -0.878 0.036 0.026 -0.008
C8 -2.158 -0.577 0.184 0.024 0.041 0.029
C9 -2.731 0.470 1.136 -0.236 -0.023 -0.093
O10 -3.865 0.856 1.079 0.063 0.002 0.023
O11 -1.867 0.945 2.039 -7.223 3.549 0.969
H12 2.627 -1.787 1.351 -0.008 -0.013 0.013
H13 3.035 -0.092 1.675 -0.002 -0.006 0.006
H14 3.948 -1.003 0.437 -0.010 -0.002 0.009
H15 -0.026 1.257 -2.786 -0.002 -0.001 -0.009
H16 1.321 1.733 -1.744 -0.005 -0.006 -0.008
H17 1.364 0.183 -2.563 -0.009 0.011 0.013
H18 -1.875 0.450 -1.733 -0.012 0.000 -0.006
H19 -1.578 -1.301 0.751 0.016 -0.003 0.016
H20 -3.007 -1.071 -0.280 -0.005 0.005 0.012
H21 -1.106 0.566 1.929 7.350 -3.560 -0.916